Calculated deprotonation enthalpy by substituent (isolated molecules, 298.15 K, machine-learned potential, ±2 kJ/mol):

substituent,molecule,product,deprotonation enthalpy (kJ/mol)
hydroxymethyl,COC(=O)c1ccc(CO)[nH]1,COC(=O)c1ccc(CO)[n-]1,1429.0
chloro,COC(=O)c1ccc(Cl)[nH]1,COC(=O)c1ccc(Cl)[n-]1,1416.7
methoxy,COC(=O)c1ccc(OC)[nH]1,COC(=O)c1ccc(OC)[n-]1,1441.5
isopropyl,COC(=O)c1ccc(C(C)C)[nH]1,COC(=O)c1ccc(C(C)C)[n-]1,1457.5
cyclopropyl,COC(=O)c1ccc(C2CC2)[nH]1,COC(=O)c1ccc(C2CC2)[n-]1,1455.2
acetamido,COC(=O)c1ccc(NC(C)=O)[nH]1,COC(=O)c1ccc(NC(C)=O)[n-]1,1426.3
carboxy,COC(=O)c1ccc(C(=O)O)[nH]1,COC(=O)c1ccc(C(=O)O)[n-]1,1389.3
methylthio,COC(=O)c1ccc(SC)[nH]1,COC(=O)c1ccc(SC)[n-]1,1436.0
ethyl,CCc1ccc(C(=O)OC)[nH]1,CCc1ccc(C(=O)OC)[n-]1,1460.9
ethynyl,C#Cc1ccc(C(=O)OC)[nH]1,C#Cc1ccc(C(=O)OC)[n-]1,1432.3
methyl,COC(=O)c1ccc(C)[nH]1,COC(=O)c1ccc(C)[n-]1,1465.3
tert-butyl,COC(=O)c1ccc(C(C)(C)C)[nH]1,COC(=O)c1ccc(C(C)(C)C)[n-]1,1454.4
amino,COC(=O)c1ccc(N)[nH]1,COC(=O)c1ccc(N)[n-]1,1454.0
acetoxy,COC(=O)c1ccc(OC(C)=O)[nH]1,COC(=O)c1ccc(OC(C)=O)[n-]1,1412.3
phenyl,COC(=O)c1ccc(-c2ccccc2)[nH]1,COC(=O)c1ccc(-c2ccccc2)[n-]1,1430.6
cyano,COC(=O)c1ccc(C#N)[nH]1,COC(=O)c1ccc(C#N)[n-]1,1386.3
formyl,COC(=O)c1ccc(C=O)[nH]1,COC(=O)c1ccc(C=O)[n-]1,1408.3
mercapto,COC(=O)c1ccc(S)[nH]1,COC(=O)c1ccc(S)[n-]1,1435.4
vinyl,C=Cc1ccc(C(=O)OC)[nH]1,C=Cc1ccc(C(=O)OC)[n-]1,1443.9
acetyl,COC(=O)c1ccc(C(C)=O)[nH]1,COC(=O)c1ccc(C(C)=O)[n-]1,1416.6